A distorted molecule: calculated positions (Å) and forces (eV/Å, ±0.009); atoms in the order of the SMILES, hydrogens last

N#CCC=C=C[SiH3]

Energy above the relaxed shape: 0.263 eV

{"atoms": ["N", "C", "C", "C", "C", "C", "Si", "H", "H", "H", "H", "H", "H", "H"],
 "positions": [[0.151, 2.651, -2.785], [0.727, 1.916, -2.104], [1.451, 0.996, -1.222], [0.877, 1.073, 0.218], [0.426, -0.088, 0.748], [-0.073, -1.168, 1.291], [-1.873, -1.597, 1.083], [2.497, 1.303, -1.208], [1.404, -0.005, -1.647], [0.854, 1.939, 0.71], [0.588, -1.806, 1.869], [-2.502, -0.559, 0.25], [-2.53, -1.66, 2.402], [-2.0, -2.917, 0.437]],
 "forces": [[-0.008, 0.001, 0.007], [0.027, -0.011, -0.071], [-0.174, 0.645, 0.78], [-0.347, -6.112, -2.225], [0.616, 2.261, -0.379], [0.035, 0.038, -0.093], [-0.006, -0.004, -0.033], [0.017, -0.011, -0.058], [-0.109, -0.015, 0.25], [-0.074, 3.238, 1.82], [0.019, -0.03, -0.01], [-0.004, -0.001, -0.001], [0.01, 0.0, 0.012], [-0.003, 0.0, 0.001]]}